**Proton affinities (calculated, isolated molecules, 298.15 K, ±2 kJ/mol)**

COC(O)Cc1ccc(C)cc1:

ion formed              atom  proton affinity (kJ/mol)
C[OH+]C(O)Cc1ccc(C)cc1  O     848.7

COC(=S)CCc1ccccc1:

ion formed             atom  proton affinity (kJ/mol)
COC(=[SH+])CCc1ccccc1  S     876.0
C[OH+]C(=S)CCc1ccccc1  O     789.9